# Conformers (computed, gas phase, atoms numbered as in the SMILES, hydrogens last, ±0.4 kJ/mol)

## N#CC(=O)/C=C/[C@H](O)[C@@H]1CO1

conformer: shape, ΔE (kJ/mol)
1: C2-C3-C5-C6 1°; C5-C6-C7-O8 0°; C6-C7-O8-H15 -84°; C6-C7-C9-C10 159°; hydrogen bond O8-H···O11 2.14 Å, 0.00
2: C2-C3-C5-C6 0°; C5-C6-C7-O8 4°; C6-C7-O8-H15 -177°; C6-C7-C9-C10 -101°, 1.06
3: C2-C3-C5-C6 0°; C5-C6-C7-O8 -122°; C6-C7-O8-H15 -81°; C6-C7-C9-C10 154°; hydrogen bond O8-H···O11 2.16 Å, 5.26
4: C2-C3-C5-C6 1°; C5-C6-C7-O8 -132°; C6-C7-O8-H15 -173°; C6-C7-C9-C10 -106°, 8.22
5: C2-C3-C5-C6 180°; C5-C6-C7-O8 3°; C6-C7-O8-H15 -177°; C6-C7-C9-C10 -100°, 8.31

18
N#CC(=O)/C=C/[C@H](O)[C@@H]1CO1 conformer 1, 0.00 kJ/mol
N -3.87 -0.29 1.68
C -3.43 -0.57 0.65
C -2.85 -0.92 -0.67
O -3.50 -1.58 -1.45
C -1.49 -0.42 -0.93
C -0.81 0.29 -0.04
C 0.58 0.81 -0.26
O 1.10 0.47 -1.52
C 1.49 0.31 0.85
C 2.94 0.26 0.66
O 2.13 -0.93 0.55
H -1.08 -0.67 -1.90
H -1.26 0.53 0.92
H 0.55 1.90 -0.21
H 1.46 -0.42 -1.43
H 1.10 0.38 1.85
H 3.58 0.27 1.53
H 3.36 0.61 -0.27

18
N#CC(=O)/C=C/[C@H](O)[C@@H]1CO1 conformer 2, 1.06 kJ/mol
N 0.63 -3.54 -1.83
C 0.74 -3.24 -0.71
C 0.89 -2.84 0.71
O 1.13 -3.69 1.54
C 0.75 -1.41 0.99
C 0.49 -0.52 0.03
C 0.33 0.94 0.28
O 0.57 1.22 1.64
C -1.06 1.39 -0.10
C -1.31 2.07 -1.37
O -1.20 2.82 -0.15
H 0.87 -1.12 2.02
H 0.37 -0.84 -1.00
H 1.04 1.48 -0.36
H 0.41 2.15 1.78
H -1.87 0.88 0.40
H -0.49 2.22 -2.07
H -2.30 2.05 -1.80

18
N#CC(=O)/C=C/[C@H](O)[C@@H]1CO1 conformer 3, 5.26 kJ/mol
N 1.87 -3.42 1.34
C 1.87 -2.35 1.78
C 1.88 -0.98 2.33
O 2.61 -0.71 3.25
C 0.97 -0.01 1.69
C 0.17 -0.33 0.67
C -0.74 0.65 -0.00
O -2.08 0.21 0.06
C -0.31 0.83 -1.44
C -1.26 1.24 -2.47
O -0.86 -0.14 -2.33
H 1.00 0.98 2.12
H 0.16 -1.35 0.28
H -0.69 1.61 0.51
H -2.18 -0.44 -0.64
H 0.75 1.03 -1.60
H -2.28 1.45 -2.18
H -0.90 1.72 -3.36

18
N#CC(=O)/C=C/[C@H](O)[C@@H]1CO1 conformer 4, 8.22 kJ/mol
N 1.21 2.29 3.30
C 0.54 2.48 2.37
C -0.30 2.71 1.18
O -0.65 3.84 0.91
C -0.66 1.53 0.39
C -0.27 0.29 0.73
C -0.59 -0.92 -0.08
O -1.08 -1.90 0.81
C 0.64 -1.44 -0.78
C 0.83 -1.25 -2.21
O 0.37 -2.50 -1.69
H -1.27 1.73 -0.48
H 0.32 0.12 1.62
H -1.34 -0.68 -0.84
H -1.18 -2.72 0.32
H 1.51 -1.60 -0.14
H 1.83 -1.28 -2.62
H 0.09 -0.70 -2.78

## N#CC(=O)/C=C\[C@H](O)[C@H]1CO1

1: C2-C3-C5-C6 167°; C5-C6-C7-O8 -158°; C6-C7-O8-H15 -163°; C6-C7-C9-C10 84°; hydrogen bond O8-H···O11 2.16 Å, 0.00
2: C2-C3-C5-C6 -6°; C5-C6-C7-O8 -154°; C6-C7-O8-H15 -163°; C6-C7-C9-C10 84°; hydrogen bond O8-H···O11 2.18 Å, 7.79
3: C2-C3-C5-C6 -168°; C5-C6-C7-O8 -67°; C6-C7-O8-H15 73°; C6-C7-C9-C10 -133°; hydrogen bond O8-H···O4 1.99 Å, 8.87
4: C2-C3-C5-C6 168°; C5-C6-C7-O8 -150°; C6-C7-O8-H15 -78°; C6-C7-C9-C10 -18°, 9.68

18
N#CC(=O)/C=C\[C@H](O)[C@H]1CO1 conformer 1, 0.00 kJ/mol
N -2.63 1.98 -3.67
C -1.90 1.61 -2.85
C -0.99 1.12 -1.79
O -0.05 1.81 -1.46
C -1.34 -0.19 -1.25
C -0.51 -0.92 -0.48
C 0.86 -0.54 -0.01
O 1.53 -1.74 0.30
C 0.78 0.36 1.21
C 0.63 -0.22 2.55
O 1.91 0.25 2.07
H -2.30 -0.59 -1.53
H -0.84 -1.89 -0.14
H 1.39 0.01 -0.79
H 2.28 -1.50 0.85
H 0.44 1.37 1.02
H 0.56 -1.29 2.65
H 0.20 0.38 3.33

18
N#CC(=O)/C=C\[C@H](O)[C@H]1CO1 conformer 2, 7.79 kJ/mol
N 1.03 2.81 0.78
C 1.68 1.86 0.73
C 2.55 0.67 0.62
O 3.75 0.83 0.67
C 1.95 -0.66 0.43
C 0.65 -1.00 0.44
C -0.59 -0.18 0.62
O -1.57 -1.04 1.14
C -1.04 0.38 -0.72
C -1.85 -0.42 -1.63
O -2.44 0.61 -0.81
H 2.69 -1.42 0.28
H 0.42 -2.05 0.29
H -0.42 0.66 1.30
H -2.41 -0.60 1.01
H -0.43 1.18 -1.12
H -1.84 -0.20 -2.69
H -2.12 -1.43 -1.34

18
N#CC(=O)/C=C\[C@H](O)[C@H]1CO1 conformer 3, 8.87 kJ/mol
N 2.68 1.92 3.78
C 2.23 1.35 2.89
C 1.65 0.63 1.73
O 1.81 -0.57 1.64
C 0.91 1.48 0.79
C 0.12 1.01 -0.18
C -0.14 -0.45 -0.49
O 1.01 -1.11 -0.98
C -1.18 -0.57 -1.56
C -2.30 -1.49 -1.42
O -2.47 -0.09 -1.17
H 1.01 2.55 0.95
H -0.41 1.73 -0.79
H -0.51 -0.94 0.42
H 1.60 -1.22 -0.22
H -0.86 -0.27 -2.55
H -2.36 -2.12 -0.54
H -2.80 -1.86 -2.31

18
N#CC(=O)/C=C\[C@H](O)[C@H]1CO1 conformer 4, 9.68 kJ/mol
N 4.25 1.66 -0.93
C 3.21 1.15 -0.82
C 1.89 0.52 -0.66
O 1.74 -0.64 -0.97
C 0.85 1.40 -0.11
C -0.46 1.08 -0.12
C -1.08 -0.16 -0.69
O -2.40 0.14 -1.13
C -1.14 -1.31 0.28
C -0.34 -1.41 1.49
O -1.71 -0.98 1.55
H 1.17 2.35 0.28
H -1.16 1.79 0.30
H -0.53 -0.48 -1.58
H -2.97 0.16 -0.36
H -1.54 -2.23 -0.16
H 0.38 -0.64 1.72
H -0.16 -2.39 1.91